## Computed geometry and vibrations (isolated molecules, Å, at the energy minimum)

### CP(C)[C@]1(S)CC[C@@](F)(S)O[C@@]1(O)S(C)(=O)=O, C8H16FO4PS3

Frequencies (harmonic, cm-1): 44, 60, 91, 112, 127, 132, 170, 184, 188, 196, 207, 224, 225, 232, 241, 256, 267, 280, 294, 301, 310, 333, 340, 342, 361, 383, 404, 456, 465, 477, 483, 519, 549, 558, 639, 704, 732, 749, 754, 785, 844, 848, 865, 877, 896, 915, 933, 972, 977, 980, 983, 1003, 1027, 1087, 1091, 1110, 1122, 1156, 1188, 1206, 1265, 1284, 1314, 1329, 1346, 1357, 1367, 1386, 1403, 1450, 1464, 1467, 1472, 1474, 1477, 1488, 1494, 2704, 2709, 3029, 3038, 3063, 3068, 3086, 3116, 3117, 3120, 3140, 3141, 3163, 3174, 3198, 3648
Zero-point energy: 153.8 kcal/mol
Entropy at 298.15 K (vibrations below 60 cm^-1 counted as 60): 592.5 J/(mol K)
Rotational constants (GHz): 0.459, 0.306, 0.241

33
CP(C)[C@]1(S)CC[C@@](F)(S)O[C@@]1(O)S(C)(=O)=O C8H16FO4PS3
S 3.377 0.591 -2.507
C 1.621 0.408 -2.089
H -1.139 1.109 -1.745
H 0.819 2.273 -2.668
S 0.684 -2.091 0.770
H -0.764 2.482 -0.707
S 0.810 1.423 1.340
C -1.832 -0.094 2.584
H -1.436 -1.355 -0.935
H 3.724 0.985 -1.277
C 1.527 -3.262 -0.242
H 1.609 2.277 -1.096
C 0.310 -0.738 -0.442
C -2.678 1.944 0.923
H 0.922 -3.457 -1.121
H -1.962 2.601 1.419
H 2.503 -2.868 -0.503
H -1.313 -1.034 2.748
O 1.546 -0.543 -1.066
P -2.043 0.229 0.798
H -2.834 -0.181 3.006
C -0.404 1.513 -1.048
H -3.585 1.899 1.525
O -0.563 -1.309 -1.359
O -0.597 -2.631 1.136
H -2.944 2.346 -0.051
C 0.940 1.714 -1.742
F 1.049 -0.110 -3.225
C -0.288 0.562 0.165
O 1.574 -1.642 1.805
H -1.307 0.723 3.077
H 1.610 -4.150 0.381
H 1.063 0.387 2.147

### CP(C)C1(SCCC(=O)[C@]23CSCC[C@@H]2NCS3)CCCC1, C16H28NOPS3

Frequencies (harmonic, cm-1): 12, 18, 38, 47, 84, 92, 110, 113, 121, 128, 134, 167, 172, 185, 191, 205, 218, 228, 237, 248, 269, 286, 299, 310, 327, 333, 346, 358, 380, 392, 436, 452, 487, 508, 516, 543, 551, 633, 673, 674, 686, 687, 712, 725, 731, 743, 788, 806, 827, 836, 845, 862, 864, 876, 883, 887, 904, 925, 939, 942, 962, 967, 975, 983, 997, 1003, 1040, 1049, 1072, 1083, 1088, 1100, 1108, 1120, 1138, 1150, 1168, 1182, 1186, 1197, 1214, 1248, 1258, 1259, 1260, 1271, 1287, 1294, 1310, 1314, 1315, 1321, 1327, 1339, 1344, 1346, 1353, 1363, 1387, 1410, 1459, 1463, 1466, 1472, 1476, 1479, 1480, 1487, 1495, 1497, 1502, 1504, 1504, 1511, 1519, 1744, 2991, 3027, 3030, 3034, 3042, 3044, 3045, 3048, 3049, 3054, 3057, 3057, 3082, 3084, 3086, 3098, 3104, 3110, 3110, 3112, 3114, 3122, 3122, 3123, 3128, 3134, 3154, 3520
Zero-point energy: 266.6 kcal/mol
Entropy at 298.15 K (vibrations below 60 cm^-1 counted as 60): 685.2 J/(mol K)
Rotational constants (GHz): 0.423, 0.091, 0.084

50
CP(C)C1(SCCC(=O)[C@]23CSCC[C@@H]2NCS3)CCCC1 C16H28NOPS3
H -5.921 -0.893 -0.749
C -5.232 -1.707 -0.528
H -2.788 -1.935 2.772
H -2.002 -2.932 -1.873
H 4.260 2.708 1.368
C 4.921 3.213 -1.428
H 1.380 1.808 1.802
H 0.898 2.808 -0.390
H 5.589 2.708 -0.732
H -3.356 -3.871 -1.248
H 3.090 -0.018 0.686
H -5.767 -2.647 -0.672
C -2.283 -3.879 2.575
H 2.001 3.445 2.001
C -0.596 -1.042 -0.639
H -0.167 0.933 0.086
C 1.938 2.741 -0.074
C 3.516 1.924 1.525
H 4.548 0.682 0.023
O -1.839 -0.575 1.339
C 2.676 1.561 -0.753
H -4.170 -3.665 0.913
H -1.109 -0.718 -1.550
S -3.937 -1.584 -1.789
C -3.693 -2.707 1.160
H 2.348 4.007 -2.507
H -4.257 -0.629 1.072
H -2.782 -4.842 2.650
C -2.448 -2.626 0.248
H 0.904 -0.319 0.717
H -1.580 -3.757 3.392
H 3.282 3.591 -3.954
S 1.547 0.342 -1.511
C 2.115 2.525 1.430
H 3.722 1.457 2.486
H 4.413 4.030 -0.914
H 2.413 3.685 -0.349
H 5.533 3.635 -2.225
H -5.535 -1.729 1.596
P 3.771 2.006 -2.206
S -1.343 -3.902 0.950
C -4.705 -1.606 0.899
C -1.659 -1.323 0.400
C -2.851 -2.906 -1.192
H 1.849 2.648 -3.537
C 2.704 3.182 -3.126
H -0.070 -1.968 -0.879
C 3.542 0.922 0.370
C 0.376 0.026 -0.172
N -3.243 -2.810 2.535

### CP(C)[C@]1([N+](=O)[O-])CCCC[C@H]1CCC[C@@H]1CNCSC1, C15H29N2O2PS

Frequencies (harmonic, cm-1): 4, 21, 43, 57, 65, 81, 108, 131, 134, 174, 186, 194, 198, 203, 210, 225, 241, 246, 263, 277, 293, 314, 335, 351, 358, 362, 367, 395, 420, 426, 493, 500, 533, 539, 554, 621, 687, 690, 708, 733, 745, 763, 778, 786, 815, 833, 844, 856, 861, 867, 876, 880, 904, 923, 928, 935, 949, 958, 974, 999, 1015, 1032, 1044, 1066, 1079, 1097, 1100, 1110, 1124, 1141, 1154, 1167, 1179, 1183, 1205, 1231, 1251, 1274, 1280, 1292, 1294, 1304, 1313, 1314, 1317, 1332, 1340, 1347, 1350, 1360, 1370, 1380, 1384, 1391, 1393, 1396, 1398, 1404, 1419, 1463, 1467, 1468, 1471, 1478, 1482, 1485, 1486, 1492, 1494, 1498, 1499, 1504, 1509, 1513, 1578, 3007, 3011, 3012, 3018, 3028, 3029, 3031, 3037, 3037, 3044, 3048, 3051, 3052, 3057, 3065, 3076, 3078, 3082, 3085, 3092, 3095, 3105, 3113, 3120, 3121, 3124, 3131, 3144, 3517
Zero-point energy: 275.0 kcal/mol
Entropy at 298.15 K (vibrations below 60 cm^-1 counted as 60): 652.4 J/(mol K)
Rotational constants (GHz): 0.499, 0.133, 0.130

50
CP(C)[C@]1([N+](=O)[O-])CCCC[C@H]1CCC[C@@H]1CNCSC1 C15H29N2O2PS
H -0.854 -2.219 0.374
C 0.347 0.611 0.795
H 0.659 0.238 -4.706
C -0.832 -1.661 2.482
N -2.590 -2.718 3.973
C 0.378 2.898 -0.251
H -1.474 -0.789 2.320
H 0.744 -0.493 3.340
H -2.318 -4.577 3.119
C -1.089 -2.648 1.348
H -0.670 0.300 0.551
H 2.012 1.492 -0.232
H 0.866 3.538 -0.992
H 1.179 -1.370 0.457
H -3.214 -1.924 3.899
C -1.210 -2.272 3.834
C 0.605 0.926 -1.758
H -1.487 3.967 -0.414
C -0.899 0.953 -2.043
S -2.824 -3.153 1.256
H 3.616 1.088 -2.278
P 1.457 1.918 -3.131
H 2.091 1.080 -5.287
H 2.264 -0.215 -4.087
H 3.277 2.755 -1.748
C 1.637 0.616 -4.412
H -1.637 2.383 0.316
C -1.489 2.350 -1.837
H -1.005 -1.551 4.627
H -1.120 3.015 -2.618
C 0.927 1.468 -0.347
H -2.572 2.290 -1.952
H 0.249 1.269 1.665
H 3.764 2.452 -3.410
C -2.958 -3.704 2.990
H -3.992 -4.008 3.132
C 0.631 -1.216 2.526
O 2.287 -0.692 -1.570
C 3.196 2.047 -2.572
H 2.202 -0.306 1.380
H -1.085 0.616 -3.064
H -1.400 0.234 -1.395
O 0.339 -1.374 -2.208
C -1.131 2.939 -0.476
H -0.566 -3.138 4.019
N 1.108 -0.497 -1.842
C 1.162 -0.605 1.231
H -0.463 -3.536 1.475
H 0.631 3.299 0.731
H 1.250 -2.079 2.789

### CP(C)[C@]1([N+](=O)[O-])CCCC[C@@H]1CCC[C@H]1CNCSC1, C15H29N2O2PS

Frequencies (harmonic, cm-1): 13, 26, 42, 55, 64, 88, 109, 126, 138, 155, 162, 184, 200, 218, 232, 242, 256, 266, 278, 292, 296, 301, 333, 342, 352, 376, 381, 396, 444, 445, 466, 495, 511, 568, 608, 630, 679, 693, 713, 717, 728, 741, 772, 782, 816, 824, 840, 860, 869, 872, 885, 891, 902, 906, 922, 938, 950, 973, 978, 1000, 1009, 1035, 1042, 1062, 1078, 1087, 1102, 1114, 1129, 1139, 1144, 1156, 1176, 1199, 1202, 1234, 1258, 1269, 1281, 1290, 1300, 1306, 1314, 1318, 1326, 1331, 1337, 1342, 1353, 1358, 1367, 1376, 1376, 1390, 1393, 1395, 1396, 1410, 1419, 1465, 1469, 1471, 1473, 1478, 1482, 1486, 1489, 1489, 1493, 1499, 1501, 1503, 1511, 1512, 1579, 3004, 3009, 3017, 3018, 3020, 3023, 3026, 3032, 3033, 3035, 3037, 3038, 3038, 3048, 3071, 3075, 3080, 3082, 3086, 3094, 3110, 3118, 3120, 3121, 3124, 3126, 3143, 3148, 3535
Zero-point energy: 275.1 kcal/mol
Entropy at 298.15 K (vibrations below 60 cm^-1 counted as 60): 650.5 J/(mol K)
Rotational constants (GHz): 0.500, 0.129, 0.124

50
CP(C)[C@]1([N+](=O)[O-])CCCC[C@@H]1CCC[C@H]1CNCSC1 C15H29N2O2PS
H 1.041 -4.200 -2.315
C 3.848 -1.964 1.811
H 3.419 -1.990 2.811
H -2.190 1.213 0.923
H -0.103 -1.992 -2.384
C -1.689 4.216 -0.755
N -3.025 4.491 -1.273
S -4.100 2.295 0.029
H -0.287 -4.133 -1.167
H 4.033 -2.977 1.459
H -1.565 4.823 0.146
C 1.649 -4.047 -0.246
H -0.492 2.253 -2.284
H 2.322 0.392 2.576
H -2.329 2.855 1.532
N 0.472 -1.345 2.164
C 0.166 -1.466 -0.324
H -0.832 -1.822 -0.045
H -3.971 4.631 0.555
H 3.657 0.972 1.568
H 2.000 1.229 1.036
O -0.563 -0.695 2.137
H 0.176 -3.709 1.268
H -3.150 4.051 -2.175
H 2.661 -3.723 -0.505
P 2.800 -1.045 0.619
C -4.075 4.078 -0.380
H -0.408 2.740 0.071
H -0.964 4.574 -1.487
C -1.327 1.891 -1.674
H 1.577 -1.833 -1.904
H 1.693 -5.121 -0.065
C 0.605 -2.220 -1.587
C -2.393 2.242 0.630
H 4.807 -1.445 1.843
C 2.659 0.533 1.548
C 0.068 0.035 -0.621
H -5.046 4.305 -0.813
C -1.393 2.750 -0.410
O 1.062 -1.641 3.196
C 1.181 -3.351 1.024
H 0.967 0.356 -1.158
H -1.141 -0.108 -2.406
C 1.090 -1.824 0.857
C -1.170 0.392 -1.436
H 0.034 0.589 0.314
H -2.235 2.044 -2.260
C 0.703 -3.725 -1.393
H -2.057 0.012 -0.923
H 1.818 -3.588 1.872

### CP(C)[C@]1([N+](=O)[O-])CNc2snnc2C1, C7H11N4O2PS

Frequencies (harmonic, cm-1): 39, 47, 80, 118, 145, 166, 202, 202, 223, 234, 269, 285, 297, 330, 338, 368, 378, 390, 465, 502, 561, 589, 593, 628, 669, 691, 697, 714, 734, 827, 838, 862, 887, 900, 916, 941, 963, 983, 1058, 1070, 1104, 1194, 1256, 1274, 1289, 1311, 1328, 1331, 1343, 1359, 1370, 1414, 1459, 1464, 1470, 1477, 1482, 1494, 1522, 1572, 1592, 3015, 3036, 3038, 3038, 3124, 3125, 3134, 3136, 3140, 3140, 3638
Zero-point energy: 121.3 kcal/mol
Entropy at 298.15 K (vibrations below 60 cm^-1 counted as 60): 505.5 J/(mol K)
Rotational constants (GHz): 1.081, 0.323, 0.303

26
CP(C)[C@]1([N+](=O)[O-])CNc2snnc2C1 C7H11N4O2PS
H 0.886 1.656 -0.939
H -0.659 0.636 -2.965
N 4.498 0.607 0.629
C 2.244 0.302 1.568
N -0.108 -1.444 0.061
H -1.200 -0.989 -2.483
H -0.192 1.622 1.525
O 0.399 -1.999 -0.903
C -0.121 0.070 0.087
N 3.576 0.712 -0.252
H -3.104 -0.373 0.905
N 1.067 0.063 2.228
H -2.717 -1.511 -0.399
C -2.953 -0.473 -0.168
H 1.259 0.055 -1.571
H 1.069 0.152 3.229
O -0.681 -2.023 0.972
H -3.886 -0.201 -0.664
C -0.129 0.529 1.544
C -1.440 0.074 -2.456
S 3.830 0.282 2.176
C 2.311 0.553 0.215
H -0.996 0.133 2.065
P -1.678 0.704 -0.754
H -2.374 0.244 -2.990
C 1.100 0.621 -0.658

### CP(C)[C@@]1([Si](C)(C)C)CC[C@H](OCCN)CC1, C13H30NOPSi

Frequencies (harmonic, cm-1): 18, 30, 46, 73, 97, 122, 134, 156, 160, 178, 186, 196, 199, 209, 223, 226, 234, 239, 246, 254, 259, 262, 271, 282, 301, 316, 332, 346, 388, 394, 464, 469, 482, 542, 598, 653, 682, 684, 686, 699, 716, 752, 772, 789, 802, 830, 845, 857, 857, 862, 866, 871, 888, 898, 926, 930, 943, 964, 986, 998, 1051, 1056, 1110, 1125, 1132, 1137, 1152, 1167, 1172, 1212, 1250, 1266, 1282, 1283, 1285, 1294, 1295, 1312, 1325, 1338, 1347, 1350, 1356, 1381, 1397, 1397, 1422, 1453, 1458, 1461, 1464, 1466, 1469, 1471, 1475, 1476, 1485, 1488, 1491, 1495, 1504, 1508, 1510, 1515, 1652, 2955, 2992, 2992, 2998, 3019, 3022, 3023, 3025, 3026, 3036, 3046, 3047, 3053, 3060, 3073, 3079, 3093, 3096, 3099, 3106, 3107, 3114, 3115, 3115, 3121, 3126, 3134, 3151, 3508, 3594
Zero-point energy: 262.1 kcal/mol
Entropy at 298.15 K (vibrations below 60 cm^-1 counted as 60): 642.9 J/(mol K)
Rotational constants (GHz): 0.601, 0.211, 0.185

47
CP(C)[C@@]1([Si](C)(C)C)CC[C@H](OCCN)CC1 C13H30NOPSi
H 2.084 -0.813 -4.488
C -2.486 -1.999 4.183
H 2.829 -0.527 -2.919
H -0.542 -0.696 -4.856
H -0.995 1.325 1.083
H -0.082 3.556 -0.219
H 1.000 1.553 1.947
H 0.592 -0.683 1.434
H 0.537 3.511 -1.875
H -0.920 -0.761 4.516
H -1.717 0.127 -3.839
H 3.841 2.348 -0.885
H 2.538 2.333 1.590
C 0.805 3.374 -0.826
N -1.244 -1.653 4.866
C 0.488 -1.055 -0.703
H -1.417 -2.803 2.520
P 0.600 0.483 -3.111
H -3.125 -2.434 2.172
C -1.458 -0.749 0.896
H 0.050 -2.292 0.998
C 1.882 1.505 1.309
H -2.132 -1.377 0.295
H -1.813 0.165 -1.615
C -1.153 0.809 -1.025
C -0.025 -1.237 0.728
C 3.208 1.582 -1.337
C -2.228 -2.091 2.700
H 2.414 0.580 1.535
H 1.537 -1.357 -0.742
Si 1.520 1.672 -0.526
H -1.001 -1.410 -3.304
H -1.404 -1.541 5.858
O -1.872 -0.796 2.253
C 1.897 -0.788 -3.414
H 1.588 -1.783 -3.094
H 3.694 0.620 -1.166
H -0.053 -1.757 -1.349
H -3.297 -1.280 4.348
C -1.593 0.687 0.430
H 1.546 4.133 -0.567
H 3.175 1.768 -2.410
H -1.313 1.826 -1.388
C -0.808 -0.470 -3.823
C 0.311 0.370 -1.255
H -2.633 1.000 0.538
H -2.824 -2.973 4.539